Conformers, calculated (isolated molecules, atoms numbered as in the SMILES, hydrogens last, ±0.1 kcal/mol):

OCCc1ncccc1Cl:

| conformer | shape | relative energy (kcal/mol) |
| --- | --- | --- |
| 1 | H11-O1-C2-C3 65°; O1-C2-C3-C4 -66°; C2-C3-C4-N5 9°; hydrogen bond O1-H···N5 2.11 Å | 0.00 |
| 2 | H11-O1-C2-C3 54°; O1-C2-C3-C4 58°; C2-C3-C4-N5 81° | 2.77 |
| 3 | H11-O1-C2-C3 -66°; O1-C2-C3-C4 179°; C2-C3-C4-N5 -91° | 3.00 |
| 4 | H11-O1-C2-C3 180°; O1-C2-C3-C4 180°; C2-C3-C4-N5 0° | 3.16 |

OCCc1ncccc1Oc1ccccc1:

| conformer | shape | relative energy (kcal/mol) |
| --- | --- | --- |
| 1 | H17-O1-C2-C3 -63°; O1-C2-C3-C4 66°; C2-C3-C4-N5 -13°; C8-C9-O10-C11 97°; C9-O10-C11-C12 173°; hydrogen bond O1-H···N5 2.08 Å | 0.00 |
| 2 | H17-O1-C2-C3 -63°; O1-C2-C3-C4 66°; C2-C3-C4-N5 -14°; C8-C9-O10-C11 26°; C9-O10-C11-C12 -130°; hydrogen bond O1-H···N5 2.08 Å | 0.08 |
| 3 | H17-O1-C2-C3 47°; O1-C2-C3-C4 -70°; C2-C3-C4-N5 49°; C8-C9-O10-C11 -102°; C9-O10-C11-C12 -176°; hydrogen bond O1-H···N5 2.02 Å | 0.13 |
| 4 | H17-O1-C2-C3 -61°; O1-C2-C3-C4 68°; C2-C3-C4-N5 -20°; C8-C9-O10-C11 43°; C9-O10-C11-C12 37°; hydrogen bond O1-H···N5 2.06 Å | 0.18 |
| 5 | H17-O1-C2-C3 62°; O1-C2-C3-C4 -66°; C2-C3-C4-N5 16°; C8-C9-O10-C11 -69°; C9-O10-C11-C12 165°; hydrogen bond O1-H···N5 2.07 Å | 0.24 |

OCc1ccccn1:

| conformer | shape | relative energy (kcal/mol) |
| --- | --- | --- |
| 1 | H9-O1-C2-C3 1°; O1-C2-C3-C4 179°; hydrogen bond O1-H···N8 1.97 Å | 0.00 |
| 2 | H9-O1-C2-C3 -180°; O1-C2-C3-C4 0° | 2.09 |

OCc1cccnc1:

| conformer | shape | relative energy (kcal/mol) |
| --- | --- | --- |
| 1 | H9-O1-C2-C3 58°; O1-C2-C3-C4 54° | 0.00 |
| 2 | H9-O1-C2-C3 -178°; O1-C2-C3-C4 21° | 0.77 |
| 3 | H9-O1-C2-C3 174°; O1-C2-C3-C4 154° | 1.42 |

OCc1cccnc1CO:

| conformer | shape | relative energy (kcal/mol) |
| --- | --- | --- |
| 1 | H11-O1-C2-C3 -180°; O1-C2-C3-C4 1°; N7-C8-C9-O10 -1°; C8-C9-O10-H19 1°; hydrogen bond O10-H···N7 1.96 Å | 0.00 |
| 2 | H11-O1-C2-C3 -57°; O1-C2-C3-C4 111°; N7-C8-C9-O10 2°; C8-C9-O10-H19 -2°; hydrogen bond O10-H···N7 1.96 Å | 0.23 |
| 3 | H11-O1-C2-C3 172°; O1-C2-C3-C4 116°; N7-C8-C9-O10 14°; C8-C9-O10-H19 -14°; hydrogen bond O10-H···N7 1.98 Å | 0.85 |
| 4 | H11-O1-C2-C3 -56°; O1-C2-C3-C4 109°; N7-C8-C9-O10 -107°; C8-C9-O10-H19 -61°; hydrogen bond O10-H···O1 1.95 Å | 1.38 |

OCc1cccnc1OC(F)(F)F:

| conformer | shape | relative energy (kcal/mol) |
| --- | --- | --- |
| 1 | H14-O1-C2-C3 179°; O1-C2-C3-C4 0°; N7-C8-O9-C10 -1°; C8-O9-C10-F11 62° | 0.00 |
| 2 | H14-O1-C2-C3 77°; O1-C2-C3-C4 9°; N7-C8-O9-C10 -1°; C8-O9-C10-F11 62° | 0.37 |